Conformers of C=CCC[C@H](Cl)CC(=O)O (calculated, gas phase, atoms numbered as in the SMILES, hydrogens last, from a machine-learned potential, ±0.1 kcal/mol)

conformer,shape,relative energy (kcal/mol)
1,C1-C2-C3-C4 118°; C2-C3-C4-C5 -61°; C3-C4-C5-Cl6 -65°; C4-C5-C7-C8 -71°; C5-C7-C8-O9 -13°,0.00
2,C1-C2-C3-C4 -117°; C2-C3-C4-C5 -176°; C3-C4-C5-Cl6 -65°; C4-C5-C7-C8 -71°; C5-C7-C8-O9 -13°,0.59
3,C1-C2-C3-C4 117°; C2-C3-C4-C5 180°; C3-C4-C5-Cl6 -66°; C4-C5-C7-C8 -71°; C5-C7-C8-O9 -15°,0.65
4,C1-C2-C3-C4 1°; C2-C3-C4-C5 -179°; C3-C4-C5-Cl6 -66°; C4-C5-C7-C8 -71°; C5-C7-C8-O9 -14°,0.89
5,C1-C2-C3-C4 -120°; C2-C3-C4-C5 58°; C3-C4-C5-Cl6 -176°; C4-C5-C7-C8 -173°; C5-C7-C8-O9 34°,1.32